## Enthalpies of isomers (calculated, isolated molecules, 298.15 K)

### C14H18OS (±0.011 eV)

| isomer | enthalpy above the lowest of these (eV) |
| --- | --- |
| C=C[C@H](CC(C)=O)C[C@@H](C=C)c1cccs1 | 0.000 |
| C=C[C@H](CC(C)=O)C[C@H](C=C)c1cccs1 | 0.019 |

### C4H10BN3O4 (±0.01 eV)

| isomer | enthalpy above the lowest of these (eV) |
| --- | --- |
| O=[N+]([O-])[C@H]1NCNC[C@H]1B(O)O | 0.000 |
| O=[N+]([O-])[C@H]1NCNC[C@@H]1B(O)O | 0.009 |

### C16H23NO3S (±0.04 eV)

| isomer | enthalpy above the lowest of these (eV) |
| --- | --- |
| C[C@H]1[C@@H]2CCCOC[C@@H]2C[C@H]1NS(=O)(=O)c1ccccc1 | 0.000 |
| O=S(=O)(c1ccccc1)[C@H]1CNC[C@H]2CCCCOC[C@@H]21 | 0.582 |
| COc1ccc(CO[C@H]2CSCCC[C@H]3NCO[C@@H]32)cc1 | 0.998 |

### C11H11Cl (±0.01 eV)

| isomer | enthalpy above the lowest of these (eV) |
| --- | --- |
| C=CC/C=C/c1ccc(Cl)cc1 | 0.000 |
| C=CC/C=C\c1ccc(Cl)cc1 | 0.049 |

### C8H13NO3 (±0.01 eV)

| isomer | enthalpy above the lowest of these (eV) |
| --- | --- |
| CC(C)(C)/C=C/[C@H](C=O)[N+](=O)[O-] | 0.000 |
| CC(C)(C)/C=C\[C@H](C=O)[N+](=O)[O-] | 0.178 |

### C12H23NO3Si (±0.012 eV)

| isomer | enthalpy above the lowest of these (eV) |
| --- | --- |
| CN1C[C@](C(=O)O)([Si](C)(C)C)[C@H]2COCC[C@H]21 | 0.000 |
| CN1C[C@](C(=O)O)([Si](C)(C)C)[C@H]2COCC[C@@H]21 | 0.007 |
| CN1C[C@](C(=O)O)([Si](C)(C)C)[C@@H]2COCC[C@@H]21 | 0.020 |
| CN1C[C@](C(=O)O)([Si](C)(C)C)[C@@H]2COCC[C@H]21 | 0.037 |

### C4H8O (±0.007 eV)

| isomer | enthalpy above the lowest of these (eV) |
| --- | --- |
| C/C=C/CO | 0.000 |
| C/C=C\CO | 0.077 |

### C13H24N2O2S (±0.03 eV)

| isomer | enthalpy above the lowest of these (eV) |
| --- | --- |
| CC(=O)N[C@H]1CCCC[C@@H]1CO[C@@H]1NCCCS1 | 0.000 |
| O=S(=O)(N[C@H]1CCCNC1)[C@H]1C[C@@H]2CCCC[C@@H]21 | 1.155 |